Enthalpies of isomers of C12H14N2O2, computed (isolated molecules, 298.15 K, machine-learned potential, ±1.1 kJ/mol)

| isomer | ΔH relative to the lowest isomer listed (kJ/mol) |
| --- | --- |
| C=C[C@@H]1C[C@@H](C(=O)OC)Cc2nnccc21 | 0.2 |
| C=C[C@@H]1C[C@H](C(=O)OC)Cc2nnccc21 | 0.0 |